**Calculated reaction enthalpies from bond strengths (isolated molecules, 298.15 K, bond dissociation enthalpies in kcal/mol, from a machine-learned potential, ±0.5 kcal/mol)**

CS(=O)(=O)OCC(=O)OCCO + [H][H] → CC(=O)OCCO + CS(=O)(=O)O; broken C-O in CS(=O)(=O)OCC(=O)OCCO 82.3, H-H in [H][H] 104.1; formed C-H in CC(=O)OCCO 98.6, O-H in CS(=O)(=O)O 108.0; ΔH 186.4 - 206.6 = -20.2 kcal/mol

CS(=O)CC(=O)OCBr + F → CS(=O)CC(=O)F + OCBr; broken C-O in CS(=O)CC(=O)OCBr 96.3, F-H in F 136.3; formed C-F in CS(=O)CC(=O)F 119.5, O-H in OCBr 105.0; ΔH 232.6 - 224.5 = 8.1 kcal/mol

CSCC(=O)OCOC(C)=O + O → CSC(O)C(=O)OCOC(C)=O + [H][H]; broken C-H in CSCC(=O)OCOC(C)=O 86.0, O-H in O 118.6; formed C-O in CSC(O)C(=O)OCOC(C)=O 82.1, H-H in [H][H] 104.1; ΔH 204.6 - 186.2 = 18.4 kcal/mol